**Calculated reaction thermochemistry (gas phase, 298.15 K, ±2 kJ/mol)**

reaction: reaction enthalpy (kJ/mol) | Gibbs energy of reaction (kJ/mol)
- C=CCN(C=O)CCO + water, O → O=CN(CCO)CCCO: -55.8 | -0.9
- C=CCN(C=O)CCO + hydrogen, [H][H] → CCCN(C=O)CCO: -130.6 | -92.9
- C=CCN(C=O)CF + hydrogen chloride, Cl → CC(Cl)CN(C=O)CF: -69.8 | -23.9
- C=CCN(C=O)CF + hydrogen bromide, Br → CC(Br)CN(C=O)CF: -86.1 | -39.3
- CC#CCN(C)C=O + hydrogen, [H][H] → CC=CCN(C)C=O: -169.2 | -128.9
- CC#CCN(C)C=O + chlorine, ClCl → CN(C=O)CC#CCCl + hydrogen chloride, Cl: -101.3 | -97.4